# Bonds broken and formed (calculated, isolated molecules, 298.15 K, bond dissociation enthalpies in kcal/mol, from a machine-learned potential, ±0.5 kcal/mol)

O=C1C=C(c2ccccc2)C(=O)O1 + ammonia (N) → aniline (Nc1ccccc1) + O=C1C=CC(=O)O1; broken C-C in O=C1C=C(c2ccccc2)C(=O)O1 126.6, N-H in ammonia (N) 107.2; formed C-N in aniline (Nc1ccccc1) 103.9, C-H in O=C1C=CC(=O)O1 118.9; ΔH 233.8 - 222.8 = 11.0 kcal/mol

C=CCCOC=O + hydrogen bromide (Br) → C=CCCBr + formic acid (O=CO); broken C-O in C=CCCOC=O 92.1, Br-H in hydrogen bromide (Br) 87.2; formed C-Br in C=CCCBr 71.2, O-H in formic acid (O=CO) 112.0; ΔH 179.3 - 183.2 = -3.9 kcal/mol